**Vibrations (computed, gas phase, harmonic)**

**CC(=O)c1cnnnc1, C5H5N3O**

Harmonic vibrations (cm^-1): 48, 139, 165, 198, 342, 354, 356, 460, 601, 602, 670, 781, 787, 930, 944, 981, 996, 1043, 1051, 1089, 1142, 1189, 1302, 1372, 1389, 1414, 1476, 1486, 1572, 1616, 1762, 3047, 3118, 3173, 3198, 3213
Zero-point energy: 2.728 eV
Entropy at 298.15 K (vibrations below 60 cm^-1 counted as 60): 367.0 J/(mol K)
Rotational constants (GHz): 3.963, 1.239, 0.949

**N#CCOC(=O)[C@@H](N)O, C4H6N2O3**

Harmonic vibrations (cm^-1): 37, 59, 76, 199, 228, 287, 316, 327, 354, 371, 424, 517, 606, 710, 780, 834, 873, 934, 1033, 1050, 1100, 1135, 1186, 1231, 1304, 1318, 1406, 1412, 1475, 1491, 1668, 1808, 2305, 3098, 3122, 3166, 3514, 3609, 3774
Zero-point energy: 3.046 eV
Entropy at 298.15 K (vibrations below 60 cm^-1 counted as 60): 402.8 J/(mol K)
Rotational constants (GHz): 3.400, 0.942, 0.896